Bond lengths and angles, calculated (isolated molecules, atoms numbered as in the SMILES, hydrogens last)

**FC/C=C\C=N/Br**

{"bond": "F1-C2", "length_angstrom": 1.387}
{"bond": "C2-C3", "length_angstrom": 1.491}
{"bond": "C3=C4", "length_angstrom": 1.341}
{"bond": "C4-C5", "length_angstrom": 1.454}
{"bond": "C5=N6", "length_angstrom": 1.282}
{"bond": "N6-Br7", "length_angstrom": 1.896}

{"angle": "F1-C2-C3", "value_degrees": 108.8}
{"angle": "C2-C3-C4", "value_degrees": 127.1}
{"angle": "C3-C4-C5", "value_degrees": 124.2}
{"angle": "C4-C5-N6", "value_degrees": 130.4}
{"angle": "C5-N6-Br7", "value_degrees": 116.0}

**FC/C=C/C=N\C1CC1**

{"bond": "F1-C2", "length_angstrom": 1.381}
{"bond": "C2-C3", "length_angstrom": 1.488}
{"bond": "C3=C4", "length_angstrom": 1.337}
{"bond": "C4-C5", "length_angstrom": 1.462}
{"bond": "C5=N6", "length_angstrom": 1.278}
{"bond": "N6-C7", "length_angstrom": 1.419}
{"bond": "C7-C8", "length_angstrom": 1.506}
{"bond": "C8-C9", "length_angstrom": 1.496}
{"bond": "C9-C7", "length_angstrom": 1.507}

{"angle": "F1-C2-C3", "value_degrees": 111.4}
{"angle": "C2-C3-C4", "value_degrees": 124.7}
{"angle": "C3-C4-C5", "value_degrees": 120.4}
{"angle": "C4-C5-N6", "value_degrees": 129.1}
{"angle": "C5-N6-C7", "value_degrees": 121.0}
{"angle": "N6-C7-C8", "value_degrees": 115.0}
{"angle": "N6-C7-C9", "value_degrees": 115.1}
{"angle": "C8-C7-C9", "value_degrees": 59.6}
{"angle": "C7-C8-C9", "value_degrees": 60.2}
{"angle": "C8-C9-C7", "value_degrees": 60.2}

**FC/C=C\C=N\C1CC1**

{"bond": "F1-C2", "length_angstrom": 1.391}
{"bond": "C2-C3", "length_angstrom": 1.491}
{"bond": "C3=C4", "length_angstrom": 1.341}
{"bond": "C4-C5", "length_angstrom": 1.458}
{"bond": "C5=N6", "length_angstrom": 1.278}
{"bond": "N6-C7", "length_angstrom": 1.419}
{"bond": "C7-C8", "length_angstrom": 1.505}
{"bond": "C8-C9", "length_angstrom": 1.498}
{"bond": "C9-C7", "length_angstrom": 1.505}

{"angle": "F1-C2-C3", "value_degrees": 108.6}
{"angle": "C2-C3-C4", "value_degrees": 126.3}
{"angle": "C3-C4-C5", "value_degrees": 125.4}
{"angle": "C4-C5-N6", "value_degrees": 122.5}
{"angle": "C5-N6-C7", "value_degrees": 117.2}
{"angle": "N6-C7-C8", "value_degrees": 116.4}
{"angle": "N6-C7-C9", "value_degrees": 116.4}
{"angle": "C8-C7-C9", "value_degrees": 59.7}
{"angle": "C7-C8-C9", "value_degrees": 60.2}
{"angle": "C8-C9-C7", "value_degrees": 60.1}

**FC/C=C/C=N/CF**

{"bond": "F1-C2", "length_angstrom": 1.380}
{"bond": "C2-C3", "length_angstrom": 1.488}
{"bond": "C3=C4", "length_angstrom": 1.336}
{"bond": "C4-C5", "length_angstrom": 1.456}
{"bond": "C5=N6", "length_angstrom": 1.274}
{"bond": "N6-C7", "length_angstrom": 1.421}
{"bond": "C7-F8", "length_angstrom": 1.391}

{"angle": "F1-C2-C3", "value_degrees": 111.3}
{"angle": "C2-C3-C4", "value_degrees": 124.6}
{"angle": "C3-C4-C5", "value_degrees": 121.2}
{"angle": "C4-C5-N6", "value_degrees": 120.6}
{"angle": "C5-N6-C7", "value_degrees": 119.3}
{"angle": "N6-C7-F8", "value_degrees": 114.7}

**FC/C=C/C=N\CF**

{"bond": "F1-C2", "length_angstrom": 1.379}
{"bond": "C2-C3", "length_angstrom": 1.488}
{"bond": "C3=C4", "length_angstrom": 1.337}
{"bond": "C4-C5", "length_angstrom": 1.466}
{"bond": "C5=N6", "length_angstrom": 1.274}
{"bond": "N6-C7", "length_angstrom": 1.412}
{"bond": "C7-F8", "length_angstrom": 1.395}

{"angle": "F1-C2-C3", "value_degrees": 111.4}
{"angle": "C2-C3-C4", "value_degrees": 124.6}
{"angle": "C3-C4-C5", "value_degrees": 118.7}
{"angle": "C4-C5-N6", "value_degrees": 131.5}
{"angle": "C5-N6-C7", "value_degrees": 126.6}
{"angle": "N6-C7-F8", "value_degrees": 117.2}

**FC/C=C\C=N/CF**

{"bond": "F1-C2", "length_angstrom": 1.390}
{"bond": "C2-C3", "length_angstrom": 1.491}
{"bond": "C3=C4", "length_angstrom": 1.342}
{"bond": "C4-C5", "length_angstrom": 1.466}
{"bond": "C5=N6", "length_angstrom": 1.275}
{"bond": "N6-C7", "length_angstrom": 1.412}
{"bond": "C7-F8", "length_angstrom": 1.396}

{"angle": "F1-C2-C3", "value_degrees": 108.7}
{"angle": "C2-C3-C4", "value_degrees": 127.8}
{"angle": "C3-C4-C5", "value_degrees": 123.3}
{"angle": "C4-C5-N6", "value_degrees": 130.4}
{"angle": "C5-N6-C7", "value_degrees": 127.3}
{"angle": "N6-C7-F8", "value_degrees": 117.5}